Molecules relaxed and distorted, computed positions (Å). Atoms in the order of the SMILES, hydrogens last

COC[C@@H]1C[C@@H]1c1cccs1:

Relaxed:
atom x y z
C1 -2.998 -0.132 -0.058
O2 -1.907 0.483 -0.701
C3 -1.002 -0.479 -1.202
C4 0.156 0.226 -1.827
C5 1.461 -0.503 -1.959
C6 1.338 0.642 -0.987
C7 1.355 0.388 0.472
C8 0.526 0.896 1.434
C9 0.870 0.471 2.747
C10 1.956 -0.359 2.759
S11 2.561 -0.619 1.180
H12 -3.664 0.656 0.284
H13 -2.665 -0.722 0.802
H14 -3.542 -0.789 -0.743
H15 -1.508 -1.111 -1.943
H16 -0.654 -1.129 -0.389
H17 -0.109 0.902 -2.629
H18 2.048 -0.357 -2.852
H19 1.512 -1.496 -1.534
H20 1.816 1.563 -1.293
H21 -0.309 1.537 1.194
H22 0.334 0.759 3.637
H23 2.424 -0.828 3.607

27.5 kcal/mol higher:
atom x y z
C1 -3.030 -0.137 -0.080
O2 -1.994 0.451 -0.661
C3 -0.954 -0.443 -1.186
C4 0.139 0.178 -1.801
C5 1.437 -0.514 -1.978
C6 1.361 0.688 -1.020
C7 1.356 0.372 0.479
C8 0.459 0.882 1.477
C9 0.876 0.485 2.741
C10 1.961 -0.313 2.771
S11 2.599 -0.594 1.140
H12 -3.676 0.691 0.220
H13 -2.722 -0.722 0.776
H14 -3.559 -0.809 -0.679
H15 -1.490 -1.125 -1.958
H16 -0.592 -1.084 -0.341
H17 -0.106 0.904 -2.658
H18 2.104 -0.335 -2.873
H19 1.539 -1.500 -1.542
H20 1.813 1.577 -1.357
H21 -0.265 1.553 1.252
H22 0.337 0.783 3.638
H23 2.481 -0.889 3.588

Nc1ccc(/C(CB(O)O)=N/O)cc1:

Relaxed:
atom x y z
N1 2.661 -2.295 2.720
C2 1.930 -1.468 1.871
C3 2.521 -0.333 1.305
C4 1.783 0.523 0.509
C5 0.428 0.282 0.257
C6 -0.357 1.179 -0.612
C7 -1.853 1.218 -0.505
B8 -2.548 0.351 -1.636
O9 -2.367 0.616 -2.956
O10 -3.345 -0.690 -1.268
N11 0.317 1.871 -1.460
O12 -0.542 2.676 -2.259
C13 -0.159 -0.847 0.829
C14 0.581 -1.714 1.622
H15 2.305 -3.232 2.803
H16 3.654 -2.287 2.562
H17 3.564 -0.122 1.502
H18 2.250 1.396 0.077
H19 -2.171 2.254 -0.633
H20 -2.162 0.885 0.482
H21 -1.774 1.369 -3.073
H22 -3.710 -1.137 -2.036
H23 0.090 3.159 -2.795
H24 -1.200 -1.071 0.643
H25 0.106 -2.586 2.052

276.4 kcal/mol higher:
atom x y z
N1 2.856 -2.223 2.608
C2 1.704 -1.673 1.942
C3 2.534 -0.443 1.273
C4 1.779 0.547 0.436
C5 0.519 0.326 0.140
C6 -0.164 1.310 -0.540
C7 -1.890 1.192 -0.601
B8 -2.359 0.316 -1.668
O9 -2.495 0.607 -2.958
O10 -3.415 -0.641 -1.142
N11 0.378 1.934 -1.529
O12 -0.376 2.695 -2.294
C13 -0.076 -0.940 0.891
C14 0.458 -1.646 1.544
H15 2.566 -3.191 2.902
H16 3.713 -2.241 2.637
H17 3.593 -0.222 1.490
H18 2.444 1.393 0.106
H19 -2.185 2.282 -0.530
H20 -2.063 0.867 0.616
H21 -1.854 1.429 -3.045
H22 -3.685 -1.172 -2.090
H23 0.121 3.213 -2.794
H24 -1.070 -1.023 0.768
H25 0.066 -2.630 2.021